**Calculated tautomeric equilibria (gas phase, 298.15 K, ±0.3 to 0.8 kcal/mol)**

tautomer A	tautomer B	ΔH (A to B) (kcal/mol)	ΔG (A to B) (kcal/mol)
CNC(=O)Cc1ccncc1	CN=C(O)Cc1ccncc1	14.1	14.7
CNC(=O)Cc1ccncc1	CN=C(O)C=C1C=CNC=C1	28.0	29.0
CNC(=O)Cc1ccncc1	CNC(=O)C=C1C=CNC=C1	13.8	13.6
CNC(=O)Cc1ccncc1	CNC(O)=Cc1ccncc1	19.4	20.3
C#CC(O)=CC(=O)CC(C)(C)C	C#CC(O)=CC(O)=CC(C)(C)C	17.6	16.6
C#CC(O)=CC(=O)CC(C)(C)C	C#CC(=O)C=C(O)CC(C)(C)C	0.1	0.1
C#CC(O)=CC(=O)CC(C)(C)C	C#CC(=O)CC(=O)CC(C)(C)C	5.2	4.4
C#CC(O)=CC(=O)CC(C)(C)C	C#CC(=O)CC(O)=CC(C)(C)C	14.4	13.7
CCc1cc(CC(F)F)c(O)cc1C(=O)CC#N	CCC1=C(C(O)=CC#N)C=C(O)C(=CC(F)F)C1	35.0	34.5
CCc1cc(CC(F)F)c(O)cc1C(=O)CC#N	C=CC1=CC(CC(F)F)=C(O)CC1C(=O)CC#N	26.7	26.5
CCc1cc(CC(F)F)c(O)cc1C(=O)CC#N	CCc1cc(CC(F)F)c(O)cc1C(O)=CC#N	3.2	3.2
CCc1cc(CC(F)F)c(O)cc1C(=O)CC#N	C=CC1=CC(CC(F)F)C(=O)CC1C(=O)CC#N	23.0	23.2
NC(=O)N1CCC(C2CC2)CC1=O	NC(=O)N1CCC(C2CC2)C=C1O	21.1	21.6
NC(=O)N1CCC(C2CC2)CC1=O	N=C(O)N1CCC(C2CC2)C=C1O	38.2	38.6
NC(=O)N1CCC(C2CC2)CC1=O	N=C(O)N1CCC(C2CC2)CC1=O	16.8	17.7
COC(=O)CC(C)CC(C)C	COC(O)=CC(C)CC(C)C	27.7	27.4
COC(=O)C1COC(=O)C1C(C)C	COC(O)=C1COC(O)=C1C(C)C	48.7	47.6
COC(=O)C1COC(=O)C1C(C)C	COC(O)=C1COC(=O)C1C(C)C	26.9	26.7
COC(=O)C1COC(=O)C1C(C)C	COC(=O)C1COC(O)=C1C(C)C	24.6	23.7
[SiH3]c1ccc(S)s1	[SiH3]C1=CCC(=S)S1	10.3	11.0
NC(=O)c1ccc(OC(F)(F)F)s1	N=C(O)c1ccc(OC(F)(F)F)s1	11.7	12.1